Binding of pairs of molecules, computed (isolated molecules, best geometry found, against the relaxed molecules far apart, from a machine-learned potential, ±0.1 kcal/mol)

| pair | binding energy (kcal/mol) | closest contact |
| --- | --- | --- |
| C=C(C)C1=CC1 with c1ccsc1 (thiophene) | 3.6 | H···H 2.91 Å |
| OC/C=C/CF with CS (methanethiol) | 6.3 | H···S 2.47 Å |
| CC1=NNCC1 with C#N (hydrogen cyanide) | 7.1 | N···H 2.12 Å |
| O=C1CC[C@@H]1Cl with c1ccncc1 (pyridine) | 6.1 | O···H 2.35 Å |
| O=COCCF with O (water) | 5.4 | O···H 1.99 Å |
| N/C=C/C=C/N with FC(F)F (fluoroform) | 4.3 | C···H 2.58 Å |
| C=NCC(F)F with c1cnc[nH]1 | 7.4 | N···H 2.01 Å |
| CC(C)/C=C/P with FC(F)F (fluoroform) | 3.1 | H···F 2.81 Å |